Isomers of C9H14F2N6O5S2, calculated (isolated molecules, 298.15 K, ±1.4 kJ/mol)

| isomer | ΔH relative to the lowest isomer listed (kJ/mol) |
| --- | --- |
| O=S(=O)(NC(F)(F)NS(=O)(=O)[C@]12CCC[C@H]1NCC2)c1nnon1 | 0 |
| O=S(=O)(NC(F)(F)NS(=O)(=O)[C@]12CCC[C@@H]1NCC2)c1nnon1 | 40 |